Calculated deprotonation enthalpies of CC(=O)OC1=CC1C(=O)O (gas phase, 298.15 K, ±0.02 eV)

| ion formed | atom | deprotonation enthalpy (eV) |
| --- | --- | --- |
| [CH2-]C(=O)OC1=CC1C(=O)O | C | 14.895 |
| CC(=O)OC1=CC1C(=O)[O-] | O | 14.936 |
| CC(=O)OC1=C[C-]1C(=O)O | C | 16.344 |